Bond dissociation enthalpies, calculated (isolated molecules, 298.15 K, some bonds left out, machine-learned potential, ±1.9 kJ/mol):

OCSSCO:

bond: radicals formed | bond dissociation enthalpy (kJ/mol)
C-S: [CH2]O + OCS[S] | 249.7
S-S: OC[S] + OC[S] | 285.3
C-H: O[CH]SSCO + hydrogen atom, [H] | 370.4
C-O: hydroxyl radical, [OH] + [CH2]SSCO | 382.9

CS(=O)(=O)CCCS:

C-S: methyl radical, [CH3] + O=[S](=O)CCCS | 300.4
C-S: C[S](=O)=O + [CH2]CCS | 306.0
C-S: [CH2]CCS(C)(=O)=O + sulfanyl radical, [SH] | 318.2
C-C: [CH2]CS(C)(=O)=O + [CH2]S | 349.7
S-H: CS(=O)(=O)CCC[S] + hydrogen atom, [H] | 367.0
C-C: [CH2]S(C)(=O)=O + [CH2]CS | 388.5
C-H: CS(=O)(=O)CC[CH]S + hydrogen atom, [H] | 397.0
C-H: CS(=O)(=O)C[CH]CS + hydrogen atom, [H] | 409.7
C-H: CS(=O)(=O)[CH]CCS + hydrogen atom, [H] | 421.2
C-H: [CH2]S(=O)(=O)CCCS + hydrogen atom, [H] | 438.5

CC(=C=O)N(C)C:

C-N: C[N]C(C)=C=O + methyl radical, [CH3] | 255.9
C-C: methyl radical, [CH3] + CN(C)[C]=C=O | 302.1
C-N: C[C]=C=O + C[N]C | 316.0
C-H: [CH2]C(=C=O)N(C)C + hydrogen atom, [H] | 340.0
C-H: [CH2]N(C)C(C)=C=O + hydrogen atom, [H] | 385.9

OOC1CCCC(O)C1:

O-O: hydroxyl radical, [OH] + [O]C1CCCC(O)C1 | 186.1
C-O: [O]O + OC1C[CH]CCC1 | 301.6
O-H: [O]OC1CCCC(O)C1 + hydrogen atom, [H] | 358.1
C-H: OOC1CCC[C](O)C1 + hydrogen atom, [H] | 397.1
C-O: OOC1C[CH]CCC1 + hydroxyl radical, [OH] | 402.5
C-H: OOC1CC[CH]C(O)C1 + hydrogen atom, [H] | 414.7
C-H: OOC1C[CH]CC(O)C1 + hydrogen atom, [H] | 415.3
C-H: OOC1[CH]CCC(O)C1 + hydrogen atom, [H] | 416.9
C-H: OOC1[CH]C(O)CCC1 + hydrogen atom, [H] | 423.8
O-H: [O]C1CCCC(OO)C1 + hydrogen atom, [H] | 439.8

N#CCC1C=CCC1:

C-C: [CH2]C#N + [CH]1C=CCC1 | 284.4
C-H: N#CC[C]1C=CCC1 + hydrogen atom, [H] | 349.8
C-H: N#CCC1C=C[CH]C1 + hydrogen atom, [H] | 354.0
C-H: N#C[CH]C1C=CCC1 + hydrogen atom, [H] | 389.6
C-H: N#CCC1[CH]CC=C1 + hydrogen atom, [H] | 406.7
C-H: N#CCC1C=[C]CC1 + hydrogen atom, [H] | 476.8
C-H: N#CCC1[C]=CCC1 + hydrogen atom, [H] | 477.9
C-C: [C]#N + [CH2]C1C=CCC1 | 509.1

CONC(N)=S:

N-O: methoxy radical, C[O] + [NH]C(N)=S | 204.4
C-O: methyl radical, [CH3] + NC(=S)N[O] | 220.3
C-N: CO[NH] + N[C]=S | 309.1
N-H: CO[N]C(N)=S + hydrogen atom, [H] | 344.0
C-N: CON[C]=S + amino radical, [NH2] | 391.8
C-H: [CH2]ONC(N)=S + hydrogen atom, [H] | 412.1
N-H: CONC([NH])=S + hydrogen atom, [H] | 418.3